# Calculated reaction thermochemistry (gas phase, 298.15 K, machine-learned potential, ±0.8 kcal/mol)

{"reaction": "O=C(OCC(F)(F)F)C(O)[N+](=O)[O-] + C (methane) = CC(=O)OCC(F)(F)F + O=[N+]([O-])CO", "type": "exchange of groups with methane", "delta_h_kcal_per_mol": -2.7, "gibbs_energy_of_reaction_kcal_per_mol": -6.0, "log10_k": 4.4}